**Computed conformers (isolated molecules, atoms numbered as in the SMILES, hydrogens last, ±0.1 kcal/mol)**

O=C(C[C@]12CNC[C@H](Cl)[C@H]1CCN2)Oc1cccc2cnccc12

conformer: shape, energy above the lowest (kcal/mol)
1: O1-C2-C3-C4 84°; C2-C3-C4-C5 -66°; O1-C2-O14-C15 -1°; C2-O14-C15-C16 105°; C3 on C4 axial; N13 on C4 equatorial; Cl9 on C8 axial; C11 on C10 axial, 0.00
2: O1-C2-C3-C4 83°; C2-C3-C4-C5 -70°; O1-C2-O14-C15 -7°; C2-O14-C15-C16 -80°; C3 on C4 axial; N13 on C4 equatorial; Cl9 on C8 axial; C11 on C10 axial, 1.05
3: O1-C2-C3-C4 66°; C2-C3-C4-C5 -61°; O1-C2-O14-C15 -4°; C2-O14-C15-C16 97°, 3.17
4: O1-C2-C3-C4 83°; C2-C3-C4-C5 -169°; O1-C2-O14-C15 3°; C2-O14-C15-C16 68°, 3.69
5: O1-C2-C3-C4 -40°; C2-C3-C4-C5 -61°; O1-C2-O14-C15 0°; C2-O14-C15-C16 98°; hydrogen bond N13-H···O1 2.20 Å, 3.90

O=C(C[C@]12CNC[C@H](Cl)[C@@H]1CCN2)Oc1cccc2cnccc12

1: O1-C2-C3-C4 69°; C2-C3-C4-C5 -75°; O1-C2-O14-C15 0°; C2-O14-C15-C16 100°; C3 on C4 axial; N13 on C4 equatorial; Cl9 on C8 axial; C11 on C10 equatorial, 0.00
2: O1-C2-C3-C4 -114°; C2-C3-C4-C5 -87°; O1-C2-O14-C15 -1°; C2-O14-C15-C16 -106°; C3 on C4 axial; N13 on C4 equatorial; Cl9 on C8 axial; C11 on C10 equatorial, 0.80
3: O1-C2-C3-C4 71°; C2-C3-C4-C5 -79°; O1-C2-O14-C15 -8°; C2-O14-C15-C16 -90°; C3 on C4 axial; N13 on C4 equatorial; Cl9 on C8 axial; C11 on C10 equatorial, 1.33
4: O1-C2-C3-C4 -25°; C2-C3-C4-C5 -67°; O1-C2-O14-C15 -4°; C2-O14-C15-C16 93°; C3 on C4 axial; N13 on C4 equatorial; Cl9 on C8 axial; C11 on C10 equatorial; hydrogen bond N13-H···O1 2.17 Å, 1.56

O=C(C[C@]12CNC[C@@H](Cl)[C@@H]1CCN2)Oc1cccc2cnccc12

1: O1-C2-C3-C4 -30°; C2-C3-C4-C5 -61°; O1-C2-O14-C15 7°; C2-O14-C15-C16 -98°; C3 on C4 axial; N13 on C4 equatorial; Cl9 on C8 equatorial; C11 on C10 equatorial; hydrogen bond N13-H···O1 2.27 Å, 0.00
2: O1-C2-C3-C4 70°; C2-C3-C4-C5 -80°; O1-C2-O14-C15 -6°; C2-O14-C15-C16 -74°; C3 on C4 axial; N13 on C4 equatorial; Cl9 on C8 equatorial; C11 on C10 equatorial, 0.40
3: O1-C2-C3-C4 -71°; C2-C3-C4-C5 -66°; O1-C2-O14-C15 3°; C2-O14-C15-C16 54°; C3 on C4 axial; N13 on C4 equatorial; Cl9 on C8 equatorial; C11 on C10 equatorial; hydrogen bond N13-H···O1 2.24 Å, 1.22
4: O1-C2-C3-C4 115°; C2-C3-C4-C5 -55°; O1-C2-O14-C15 -1°; C2-O14-C15-C16 74°; C3 on C4 axial; N13 on C4 equatorial; Cl9 on C8 equatorial; C11 on C10 equatorial, 1.78
5: O1-C2-C3-C4 75°; C2-C3-C4-C5 174°; O1-C2-O14-C15 0°; C2-O14-C15-C16 -107°; C3 on C4 axial; N13 on C4 equatorial; Cl9 on C8 equatorial; C11 on C10 equatorial, 2.15

O=C(C[C@@]12COCC[C@H]1CCOC2)[C@H]1OCC[C@H]2C[C@H]21

1: O1-C2-C3-C4 12°; C2-C3-C4-C5 57°; O1-C2-C14-O15 166°, 0.00
2: O1-C2-C3-C4 16°; C2-C3-C4-C5 56°; O1-C2-C14-O15 167°, 0.01
3: O1-C2-C3-C4 85°; C2-C3-C4-C5 170°; O1-C2-C14-O15 -158°, 2.86
4: O1-C2-C3-C4 11°; C2-C3-C4-C5 61°; O1-C2-C14-O15 164°, 4.80
5: O1-C2-C3-C4 8°; C2-C3-C4-C5 56°; O1-C2-C14-O15 166°, 4.96

O=C(C[C@@]12COCC[C@H]1CCOC2)[C@H]1OCC[C@@H]2C[C@@H]21

1: O1-C2-C3-C4 0°; C2-C3-C4-C5 62°; O1-C2-C14-O15 172°, 0.00
2: O1-C2-C3-C4 -59°; C2-C3-C4-C5 82°; O1-C2-C14-O15 -144°, 0.38
3: O1-C2-C3-C4 -31°; C2-C3-C4-C5 75°; O1-C2-C14-O15 -18°, 1.25
4: O1-C2-C3-C4 -92°; C2-C3-C4-C5 -60°; O1-C2-C14-O15 -169°, 1.39
5: O1-C2-C3-C4 13°; C2-C3-C4-C5 59°; O1-C2-C14-O15 -152°, 4.24

O=C(C[C@H]1[C@H](Cc2cncc3ccccc23)C[C@H]1Cl)c1ccsn1

1: O1-C2-C3-C4 -105°; C2-C3-C4-C5 61°; C4-C5-C6-C7 58°; C5-C6-C7-C8 -108°; O1-C2-C20-C21 -1°, 0.00
2: O1-C2-C3-C4 42°; C2-C3-C4-C5 99°; C4-C5-C6-C7 69°; C5-C6-C7-C8 -107°; O1-C2-C20-C21 6°, 0.51
3: O1-C2-C3-C4 -4°; C2-C3-C4-C5 -174°; C4-C5-C6-C7 62°; C5-C6-C7-C8 -102°; O1-C2-C20-C21 1°, 1.01
4: O1-C2-C3-C4 2°; C2-C3-C4-C5 74°; C4-C5-C6-C7 -46°; C5-C6-C7-C8 -90°; O1-C2-C20-C21 0°, 2.12
5: O1-C2-C3-C4 -1°; C2-C3-C4-C5 -173°; C4-C5-C6-C7 -59°; C5-C6-C7-C8 93°; O1-C2-C20-C21 4°, 2.53